## Conformers, calculated (isolated molecules, atoms numbered as in the SMILES, hydrogens last, from a machine-learned potential, ±0.4 kJ/mol)

### CC(=O)OCC(O)(O)c1ccc(F)cc1

| conformer | shape | energy above the lowest (kJ/mol) |
| --- | --- | --- |
| 1 | C1-C2-O4-C5 178°; C2-O4-C5-C6 89°; O4-C5-C6-O7 -57°; C5-C6-O7-H21 -34°; C5-C6-O8-H22 179°; hydrogen bond O7-H···O3 2.10 Å | 0.0 |
| 2 | C1-C2-O4-C5 -175°; C2-O4-C5-C6 -89°; O4-C5-C6-O7 177°; C5-C6-O7-H21 180°; C5-C6-O8-H22 33°; hydrogen bond O8-H···O3 2.08 Å | 0.2 |
| 3 | C1-C2-O4-C5 -177°; C2-O4-C5-C6 -71°; O4-C5-C6-O7 -35°; C5-C6-O7-H21 176°; C5-C6-O8-H22 -39°; hydrogen bond O8-H···O3 1.80 Å | 1.1 |
| 4 | C1-C2-O4-C5 180°; C2-O4-C5-C6 70°; O4-C5-C6-O7 33°; C5-C6-O7-H21 -176°; C5-C6-O8-H22 40°; hydrogen bond O8-H···O3 1.81 Å | 1.2 |

### CC(=O)OCC(O)(O)c1ccc(N)cc1

| conformer | shape | energy above the lowest (kJ/mol) |
| --- | --- | --- |
| 1 | C1-C2-O4-C5 -177°; C2-O4-C5-C6 -90°; O4-C5-C6-O7 176°; C5-C6-O7-H21 177°; C5-C6-O8-H22 35°; hydrogen bond O8-H···O3 2.11 Å | 0.0 |
| 2 | C1-C2-O4-C5 -177°; C2-O4-C5-C6 -90°; O4-C5-C6-O7 56°; C5-C6-O7-H21 36°; C5-C6-O8-H22 176°; hydrogen bond O7-H···O3 2.12 Å | 0.1 |
| 3 | C1-C2-O4-C5 177°; C2-O4-C5-C6 71°; O4-C5-C6-O7 35°; C5-C6-O7-H21 -179°; C5-C6-O8-H22 39°; hydrogen bond O8-H···O3 1.81 Å | 0.9 |
| 4 | C1-C2-O4-C5 180°; C2-O4-C5-C6 -180°; O4-C5-C6-O7 -52°; C5-C6-O7-H21 52°; C5-C6-O8-H22 179° | 3.6 |